Geometry, calculated (gas phase, Å, at the energy minimum):

14
C6H4ClNO2
C 0.0840 1.9263 -0.2924
N 0.9897 -1.6915 -0.6503
C -0.7538 -1.5356 0.9950
Cl -1.9809 0.7065 1.7600
H 0.6362 3.1994 -1.5327
C 0.1624 -2.2490 0.2374
H 1.5767 0.0759 -1.5157
O -0.2636 2.7636 0.4959
H -1.4101 -2.0338 1.6919
C -0.8185 -0.1578 0.8391
O 0.6033 2.2352 -1.4998
C 0.9076 -0.3722 -0.7954
C 0.0353 0.4562 -0.0797
H 0.2316 -3.3232 0.3467
SMILES: O=C(O)c1cnccc1Cl